## Calculated enthalpies of isomers (isolated molecules, 298.15 K)

### C15H27N3O2 (±0.9 kcal/mol)

isomer,relative enthalpy (kcal/mol)
CN[C@@H]1CC[C@@H](C(=O)N[C@H]2NCC[C@H]3OCC[C@@H]23)CC1,0.0
NC(=O)C[C@H]([C@@H]1CC[C@H]2CCN[C@@H]2O1)N1CCCCC1,3.3
C[C@@]1(N)C[C@H](C(=O)O[C@H]2CNC[C@H]3CCCCN[C@@H]32)C1,17.1
CC(C)[C@]1(O[C@@H](C)c2nnc[nH]2)CCCC[C@H]1CCO,17.8
C=C(C)[C@H]1NCC[C@H]2CC[C@H](OC)[C@]2(NC(C)=O)CN1,25.7
CCO[C@H]1CCC[C@@H](Nc2c[nH]nc2CCO)C[C@H]1C,28.8
C[C@H]1CCC[C@H]2[C@@H](CN)[C@@H](O)[C@H](C)CN(C#CN)[C@@H]2O1,59.8

### C14H11NO2 (±0.7 kcal/mol)

isomer,relative enthalpy (kcal/mol)
N#Cc1ccc([C@@H]2C=C[C@H](C(=O)O)C=C2)cc1,0.0
C#CC[C@H]1COC(=O)[C@@H]1c1ccc(C#N)cc1,27.1
C#CC[C@H]1C(=O)OC[C@H]1c1ccc(C#N)cc1,27.4
C#CCC(=O)O[C@H](C=C)c1ccc(C#N)cc1,45.7
O=[N+]([O-])c1ccc([C@H]2C=CC3=CC=C[C@@H]32)cc1,84.7
C#C[C@@H]1C=C[C@H](c2ccc([N+](=O)[O-])cc2)C=C1,111.2

### C10H12O3 (±0.2 kcal/mol)

isomer,relative enthalpy (kcal/mol)
C=CO[C@H](C#CC)/C=C/CC(=O)O,0.0
C=CO[C@H](C#CC)/C=C\CC(=O)O,1.8

### C6H12BrF2N (±0.5 kcal/mol)

isomer,relative enthalpy (kcal/mol)
CN(C)[C@H](Br)CCC(F)F,0.0
CN(C)CC[C@H](Br)C(F)F,8.1